# Calculated effects of one substituent (isolated molecules, 298.15 K, ±2 kJ/mol)

## Bond dissociation enthalpy

substituent: molecule, product, bond dissociation enthalpy (kJ/mol)
ethynyl: C#Cc1cccc(C(=O)NCC#N)c1, C#Cc1c[c]cc(C(=O)NCC#N)c1 + [H], 474
fluoro: N#CCNC(=O)c1cccc(F)c1, N#CCNC(=O)c1c[c]cc(F)c1 + [H], 475
acetyl: CC(=O)c1cccc(C(=O)NCC#N)c1, CC(=O)c1c[c]cc(C(=O)NCC#N)c1 + [H], 474
nitro: N#CCNC(=O)c1cccc([N+](=O)[O-])c1, N#CCNC(=O)c1c[c]cc([N+](=O)[O-])c1 + [H], 477
hydroxymethyl: N#CCNC(=O)c1cccc(CO)c1, N#CCNC(=O)c1c[c]cc(CO)c1 + [H], 473
mercapto: N#CCNC(=O)c1cccc(S)c1, N#CCNC(=O)c1c[c]cc(S)c1 + [H], 473
methoxy: COc1cccc(C(=O)NCC#N)c1, COc1c[c]cc(C(=O)NCC#N)c1 + [H], 473
amino: N#CCNC(=O)c1cccc(N)c1, N#CCNC(=O)c1c[c]cc(N)c1 + [H], 472
aminomethyl: N#CCNC(=O)c1cccc(CN)c1, N#CCNC(=O)c1c[c]cc(CN)c1 + [H], 473
phenyl: N#CCNC(=O)c1cccc(-c2ccccc2)c1, N#CCNC(=O)c1c[c]cc(-c2ccccc2)c1 + [H], 473
ethyl: CCc1cccc(C(=O)NCC#N)c1, CCc1c[c]cc(C(=O)NCC#N)c1 + [H], 472
cyano: N#CCNC(=O)c1cccc(C#N)c1, N#CCNC(=O)c1c[c]cc(C#N)c1 + [H], 476
bromo: N#CCNC(=O)c1cccc(Br)c1, N#CCNC(=O)c1c[c]cc(Br)c1 + [H], 474
cyclopropyl: N#CCNC(=O)c1cccc(C2CC2)c1, N#CCNC(=O)c1c[c]cc(C2CC2)c1 + [H], 471
acetamido: CC(=O)Nc1cccc(C(=O)NCC#N)c1, CC(=O)Nc1c[c]cc(C(=O)NCC#N)c1 + [H], 473
methyl: Cc1cccc(C(=O)NCC#N)c1, Cc1c[c]cc(C(=O)NCC#N)c1 + [H], 472
isopropyl: CC(C)c1cccc(C(=O)NCC#N)c1, CC(C)c1c[c]cc(C(=O)NCC#N)c1 + [H], 472
hydroxy: N#CCNC(=O)c1cccc(O)c1, N#CCNC(=O)c1c[c]cc(O)c1 + [H], 473
methoxycarbonyl: COC(=O)c1cccc(C(=O)NCC#N)c1, COC(=O)c1c[c]cc(C(=O)NCC#N)c1 + [H], 474
vinyl: C=Cc1cccc(C(=O)NCC#N)c1, C=Cc1c[c]cc(C(=O)NCC#N)c1 + [H], 473

substituent: molecule, product, bond dissociation enthalpy (kJ/mol)
tert-butyl: CC(=O)OCC(C)C(C)(C)C, C[C](COC(C)=O)C(C)(C)C + [H], 402
hydroxy: CC(=O)OCC(C)O, C[C](O)COC(C)=O + [H], 381
cyclopropyl: CC(=O)OCC(C)C1CC1, C[C](COC(C)=O)C1CC1 + [H], 400
nitroamino: CC(=O)OCC(C)N[N+](=O)[O-], C[C](COC(C)=O)N[N+](=O)[O-] + [H], 393
aminomethyl: CC(=O)OCC(C)CN, C[C](CN)COC(C)=O + [H], 407
carbamoyl: CC(=O)OCC(C)C(N)=O, C[C](COC(C)=O)C(N)=O + [H], 383
isopropyl: CC(=O)OCC(C)C(C)C, C[C](COC(C)=O)C(C)C + [H], 405
amino: CC(=O)OCC(C)N, C[C](N)COC(C)=O + [H], 383
benzyl: CC(=O)OCC(C)Cc1ccccc1, C[C](COC(C)=O)Cc1ccccc1 + [H], 405
acetamido: CC(=O)NC(C)COC(C)=O, C[C](COC(C)=O)NC(C)=O + [H], 388
cyano: CC(=O)OCC(C)C#N, C[C](C#N)COC(C)=O + [H], 384
formyl: CC(=O)OCC(C)C=O, C[C](C=O)COC(C)=O + [H], 370
fluoro: CC(=O)OCC(C)F, C[C](F)COC(C)=O + [H], 410
azidocarbonyl: CC(=O)OCC(C)C(=O)N=[N+]=[N-], C[C](COC(C)=O)C(=O)N=[N+]=[N-] + [H], 380
bromo: CC(=O)OCC(C)Br, C[C](Br)COC(C)=O + [H], 407
chloro: CC(=O)OCC(C)Cl, C[C](Cl)COC(C)=O + [H], 402
H: CCCOC(C)=O, C[CH]COC(C)=O + [H], 416
mercapto: CC(=O)OCC(C)S, C[C](S)COC(C)=O + [H], 386
acetyl: CC(=O)OCC(C)C(C)=O, C[C](COC(C)=O)C(C)=O + [H], 378
methylthio: CSC(C)COC(C)=O, CS[C](C)COC(C)=O + [H], 384

## Proton affinity

substituent: molecule, product, proton affinity (kJ/mol)
acetoxy: CC(=O)OCOCOCc1cccs1, CC(=O)OCOC[OH+]Cc1cccs1, 879
phenoxy: c1ccc(OCOCOCc2cccs2)cc1, c1ccc(OCOC[OH+]Cc2cccs2)cc1, 863
methylthio: CSCOCOCc1cccs1, CSCOC[OH+]Cc1cccs1, 857
H: COCOCc1cccs1, COC[OH+]Cc1cccs1, 829
benzyl: c1ccc(CCOCOCc2cccs2)cc1, c1ccc(CCOC[OH+]Cc2cccs2)cc1, 872
4-aminophenyl: Nc1ccc(COCOCc2cccs2)cc1, Nc1ccc(COC[OH+]Cc2cccs2)cc1, 882